**Acidities, calculated (isolated molecules, 298.15 K, machine-learned potential, ±0.02 eV)**

CS(=O)(=O)CNC(=O)OCC=O

ion formed	atom	deprotonation enthalpy (eV)
CS(=O)(=O)C[N-]C(=O)OCC=O	N	14.591
CS(=O)(=O)CNC(=O)O[CH-]C=O	C	14.989
[CH2-]S(=O)(=O)CNC(=O)OCC=O	C	15.480
CS(=O)(=O)[CH-]NC(=O)OCC=O	C	15.511

CP(C)C(CC=O)CC(N)=O

ion formed	atom	deprotonation enthalpy (eV)
CP(C)C([CH-]C=O)CC(N)=O	C	14.869
CP(C)C(CC=O)CC([NH-])=O	N	15.316
CP(C)C([CH-]C(N)=O)CC=O	C	15.617

CSC1CCNCNC(Cc2ccccc2)C1

ion formed	atom	deprotonation enthalpy (eV)
CSC1CCNC[N-]C(Cc2ccccc2)C1	N	16.235
CSC1CC[N-]CNC(Cc2ccccc2)C1	N	16.372

CC(=O)C1CCCC1N[N+](=O)[O-]

ion formed	atom	deprotonation enthalpy (eV)
CC(=O)C1CCCC1[N-][N+](=O)[O-]	N	14.415
CC(=O)[C-]1CCCC1N[N+](=O)[O-]	C	14.936
[CH2-]C(=O)C1CCCC1N[N+](=O)[O-]	C	15.023

CC(CC(N)=O)C(C)(C)C

ion formed	atom	deprotonation enthalpy (eV)
CC(CC([NH-])=O)C(C)(C)C	N	15.576
CC([CH-]C(N)=O)C(C)(C)C	C	16.074

CC(=O)CN=CCS(C)(=O)=O

ion formed	atom	deprotonation enthalpy (eV)
CC(=O)CN=C[CH-]S(C)(=O)=O	C	14.716
CC(=O)[CH-]N=CCS(C)(=O)=O	C	14.718
[CH2-]C(=O)CN=CCS(C)(=O)=O	C	15.164
[CH2-]S(=O)(=O)CC=NCC(C)=O	C	15.556

O=[N+]([O-])C1CO1

ion formed	atom	deprotonation enthalpy (eV)
O=[N+]([O-])[C-]1CO1	C	15.807

CCCC(=O)CBr

ion formed	atom	deprotonation enthalpy (eV)
CCCC(=O)[CH-]Br	C	15.384
CC[CH-]C(=O)CBr	C	15.450